Calculated positions (Å), relaxed molecules. Atoms in the order of the SMILES, hydrogens last

**C[S@](=O)[C@@H](CC=O)CCC#N**

atom x y z
C1 -1.941 1.605 0.287
S2 -1.132 0.246 1.126
O3 -0.471 0.813 2.331
C4 0.212 -0.071 -0.073
C5 1.122 1.141 -0.196
C6 0.853 2.014 -1.391
O7 -0.025 1.825 -2.197
C8 0.985 -1.286 0.439
C9 0.162 -2.573 0.536
C10 -0.436 -2.932 -0.750
N11 -0.899 -3.180 -1.780
H12 -1.268 2.458 0.250
H13 -2.812 1.853 0.889
H14 -2.236 1.297 -0.713
H15 -0.273 -0.291 -1.027
H16 2.170 0.832 -0.266
H17 1.072 1.754 0.712
H18 1.538 2.873 -1.501
H19 1.391 -1.059 1.426
H20 1.829 -1.453 -0.232
H21 0.798 -3.395 0.862
H22 -0.640 -2.471 1.266

**Fc1ccc(-c2cc(C(F)F)on2)cc1**

atom x y z
F1 3.188 3.666 -1.042
C2 2.264 2.727 -0.799
C3 2.574 1.696 0.068
C4 1.609 0.726 0.312
C5 0.360 0.792 -0.303
C6 -0.654 -0.234 -0.031
C7 -0.493 -1.484 0.638
C8 -1.733 -2.016 0.602
C9 -2.299 -3.298 1.107
F10 -1.370 -3.910 1.876
F11 -2.589 -4.123 0.074
O12 -2.592 -1.193 -0.015
N13 -1.897 -0.059 -0.417
C14 0.081 1.847 -1.177
C15 1.034 2.822 -1.428
H16 3.545 1.663 0.537
H17 1.837 -0.080 0.995
H18 0.390 -1.920 1.064
H19 -3.206 -3.158 1.693
H20 -0.884 1.895 -1.656
H21 0.839 3.644 -2.101

**CC#CCC(=O)O/N=C\CC(C)=O**

atom x y z
C1 -1.024 0.096 -3.069
C2 -1.176 0.905 -1.864
C3 -1.279 1.575 -0.868
C4 -1.387 2.372 0.351
C5 -1.086 1.590 1.615
O6 -1.717 1.634 2.623
O7 0.046 0.846 1.419
N8 0.397 0.075 2.553
C9 1.402 -0.653 2.253
C10 2.115 -0.690 0.939
C11 1.313 -1.217 -0.254
C12 0.110 -2.077 0.013
O13 1.692 -0.964 -1.373
H14 -1.081 0.720 -3.959
H15 -1.809 -0.656 -3.131
H16 -0.059 -0.408 -3.056
H17 -2.385 2.785 0.472
H18 -0.684 3.207 0.313
H19 1.728 -1.277 3.075
H20 2.994 -1.332 1.025
H21 2.460 0.305 0.663
H22 -0.687 -1.456 0.422
H23 -0.222 -2.534 -0.913
H24 0.341 -2.843 0.753